# House of single atoms of Cl, Na and O, Na6Cl8O, computed

Start (Å):
Cl (-2.44, 0.04, -0.03); Na (-0.24, 0.05, -0.04); Cl (1.80, -0.07, 0.08); Na (4.03, -0.01, -0.02); Na (4.58, 1.57, 0.04); Cl (4.62, 3.72, -0.15); Na (4.52, 5.87, -0.01); Cl (3.30, 7.42, 0.10); Cl (1.77, 8.88, 0.05); Cl (0.30, 10.49, -0.02); Cl (-1.32, 9.35, -0.04); Cl (-2.78, 7.85, 0.05); O (-4.38, 6.29, -0.10); Na (-4.55, 4.30, 0.10); Na (-4.68, 2.15, 0.09)

Relaxed: Na6Cl8O
Energy released: 1576 kJ/mol, ±2%

Relaxed positions (Å):
Cl -0.53 2.50 0.27
Na 1.44 0.82 -0.02
Cl 2.99 -1.22 -0.38
Na 5.11 -2.67 -0.81
Na 4.81 0.64 -1.00
Cl 3.26 2.68 -0.64
Na 1.29 4.32 -0.35
Cl -0.38 6.34 -0.17
Cl 1.04 8.85 0.98
Cl 1.66 10.66 1.55
Cl -3.88 9.52 -0.29
Cl -4.23 6.93 0.31
O -4.31 5.37 0.60
Na -1.57 8.67 -0.35
Na -2.17 4.47 0.39